Vibrations (calculated, isolated molecules, harmonic)

CN(C)c1nc2ncc(F)nc2n1/C=N\O, C8H9FN6O

Harmonic vibrations (cm^-1): 60, 66, 89, 100, 151, 159, 176, 190, 218, 230, 263, 338, 340, 362, 424, 437, 443, 461, 487, 550, 574, 609, 660, 670, 705, 734, 804, 810, 862, 878, 900, 902, 962, 997, 1076, 1091, 1128, 1165, 1177, 1216, 1242, 1276, 1295, 1334, 1356, 1371, 1404, 1427, 1454, 1456, 1474, 1490, 1497, 1510, 1513, 1521, 1593, 1639, 1658, 1713, 3009, 3023, 3109, 3111, 3170, 3186, 3210, 3222, 3831
Zero-point energy: 116.6 kcal/mol
Entropy at 298.15 K (vibrations below 60 cm^-1 counted as 60): 492.5 J/(mol K)
Rotational constants (GHz): 1.018, 0.380, 0.296

CN(C)c1ncc(C(C)(C)CC(=O)O)c(B(O)O)c1OC(F)(F)F, C13H18BF3N2O5

Harmonic vibrations (cm^-1): 21, 21, 36, 41, 58, 77, 80, 96, 99, 114, 134, 143, 154, 170, 186, 207, 234, 236, 244, 254, 269, 289, 302, 334, 347, 354, 378, 409, 424, 431, 452, 462, 485, 510, 514, 532, 556, 567, 583, 593, 612, 635, 642, 658, 674, 691, 710, 725, 751, 810, 824, 861, 894, 901, 926, 946, 960, 982, 1003, 1016, 1035, 1041, 1048, 1085, 1126, 1129, 1159, 1172, 1176, 1197, 1202, 1224, 1236, 1242, 1256, 1275, 1281, 1287, 1328, 1331, 1365, 1379, 1396, 1406, 1416, 1429, 1447, 1451, 1473, 1488, 1490, 1492, 1501, 1505, 1512, 1513, 1516, 1528, 1544, 1567, 1638, 1813, 2997, 3009, 3036, 3039, 3072, 3096, 3098, 3108, 3115, 3121, 3133, 3140, 3159, 3186, 3205, 3761, 3838, 3884
Zero-point energy: 203.4 kcal/mol
Entropy at 298.15 K (vibrations below 60 cm^-1 counted as 60): 687.7 J/(mol K)
Rotational constants (GHz): 0.364, 0.181, 0.145

CN(C)c1ncc(CC(F)(F)F)nn1, C7H9F3N4

Harmonic vibrations (cm^-1): 32, 42, 59, 71, 100, 112, 123, 190, 215, 288, 314, 337, 381, 403, 418, 520, 526, 540, 558, 577, 660, 679, 761, 822, 853, 866, 929, 978, 993, 1057, 1084, 1104, 1128, 1142, 1175, 1188, 1217, 1250, 1281, 1302, 1317, 1385, 1396, 1418, 1447, 1457, 1471, 1492, 1498, 1512, 1516, 1548, 1595, 1626, 3016, 3025, 3079, 3102, 3112, 3145, 3168, 3170, 3181
Zero-point energy: 107.1 kcal/mol
Entropy at 298.15 K (vibrations below 60 cm^-1 counted as 60): 491.2 J/(mol K)
Rotational constants (GHz): 1.968, 0.316, 0.297